Calculated conformers of CO[C@H]1COc2ccccc2[C@H](NC(=O)[C@H]2C[C@H]3NCSC[C@H]32)C1 (gas phase, atoms numbered as in the SMILES, hydrogens last, ±0.1 kcal/mol)

conformer	shape	ΔE (kcal/mol)
1	C1-O2-C3-C4 154°; C11-C12-N13-C14 149°; C12-N13-C14-O15 -6°; N13-C14-C16-C17 164°	0.00
2	C1-O2-C3-C4 171°; C11-C12-N13-C14 162°; C12-N13-C14-O15 -7°; N13-C14-C16-C17 164°	2.15
3	C1-O2-C3-C4 -76°; C11-C12-N13-C14 155°; C12-N13-C14-O15 -8°; N13-C14-C16-C17 162°	2.80
4	C1-O2-C3-C4 70°; C11-C12-N13-C14 102°; C12-N13-C14-O15 -10°; N13-C14-C16-C17 176°; hydrogen bond N19-H···O15 2.13 Å	3.44
5	C1-O2-C3-C4 160°; C11-C12-N13-C14 -69°; C12-N13-C14-O15 -4°; N13-C14-C16-C17 153°	4.64